Calculated bond strengths of CN=C(Cc1ccc(N)cc1)c1ccco1 (isolated molecules, 298.15 K, machine-learned potential, ±0.6 kcal/mol):

{"bond": "C-N", "radicals_formed": "[CH3] + [N]=C(Cc1ccc(N)cc1)c1ccco1", "bond_dissociation_enthalpy_kcal_per_mol": 73.6}
{"bond": "C-C", "radicals_formed": "CN=[C]c1ccco1 + [CH2]c1ccc(N)cc1", "bond_dissociation_enthalpy_kcal_per_mol": 74.6}
{"bond": "C-H", "radicals_formed": "[CH2]N=C(Cc1ccc(N)cc1)c1ccco1 + [H]", "bond_dissociation_enthalpy_kcal_per_mol": 80.6}
{"bond": "C-H", "radicals_formed": "CN=C([CH]c1ccc(N)cc1)c1ccco1 + [H]", "bond_dissociation_enthalpy_kcal_per_mol": 83.8}
{"bond": "N-H", "radicals_formed": "CN=C(Cc1ccc([NH])cc1)c1ccco1 + [H]", "bond_dissociation_enthalpy_kcal_per_mol": 89.8}
{"bond": "C-C", "radicals_formed": "[CH2]C(=NC)c1ccco1 + Nc1cc[c]cc1", "bond_dissociation_enthalpy_kcal_per_mol": 92.9}
{"bond": "C-N", "radicals_formed": "CN=C(Cc1cc[c]cc1)c1ccco1 + [NH2]", "bond_dissociation_enthalpy_kcal_per_mol": 103.8}
{"bond": "C-C", "radicals_formed": "CN=[C]Cc1ccc(N)cc1 + [c]1ccco1", "bond_dissociation_enthalpy_kcal_per_mol": 110.4}
{"bond": "C-H", "radicals_formed": "CN=C(Cc1[c]cc(N)cc1)c1ccco1 + [H]", "bond_dissociation_enthalpy_kcal_per_mol": 112.7}
{"bond": "C-H", "radicals_formed": "CN=C(Cc1c[c]c(N)cc1)c1ccco1 + [H]", "bond_dissociation_enthalpy_kcal_per_mol": 112.9}
{"bond": "C-H", "radicals_formed": "CN=C(Cc1ccc(N)cc1)c1[c]cco1 + [H]", "bond_dissociation_enthalpy_kcal_per_mol": 118.0}
{"bond": "C-H", "radicals_formed": "CN=C(Cc1ccc(N)cc1)c1cc[c]o1 + [H]", "bond_dissociation_enthalpy_kcal_per_mol": 119.6}
{"bond": "C-H", "radicals_formed": "CN=C(Cc1ccc(N)cc1)c1c[c]co1 + [H]", "bond_dissociation_enthalpy_kcal_per_mol": 119.7}